Enthalpies of isomers, calculated (gas phase, 298.15 K)

C6H10N2O3 (±0.2 kcal/mol)

isomer: ΔH relative to the lowest isomer listed (kcal/mol)
CN(C)[C@H]1NC(=O)[C@@H]1C(=O)O: 0.0
CN(C)[C@H]1NC(=O)[C@H]1C(=O)O: 1.7

C6H10O3 (±0.4 kcal/mol)

COCC(=C=O)CCO: 0.0
COC(=C=O)CCCO: 10.6
COCCC(=C=O)OC: 21.2

C9H8O3 (±0.5 kcal/mol)

O=C(O)C(=O)Cc1ccccc1: 0.0
C=Cc1c(O)cccc1C(=O)O: 5.3
O=C(C(=O)C1CC1)c1ccco1: 48.8

C18H33N (±0.3 kcal/mol)

C1CC[C@H]2CCCC[C@H](NCC3CCCC3)[C@H]2CC1: 0.0
C1CC[C@H]2CCCC[C@@H](NCC3CCCC3)[C@H]2CC1: 0.6
C1CC[C@H]2CCCC[C@H](NCC3CCCC3)[C@@H]2CC1: 1.9
C1CC[C@H]2CCCC[C@@H](NCC3CCCC3)[C@@H]2CC1: 1.9

C6H5N (±0.17 kcal/mol)

N#C[C@H]1[C@@H]2C=C[C@H]12: 0.0
N#C[C@@H]1[C@@H]2C=C[C@H]12: 0.6

C14H23NO4 (±0.8 kcal/mol)

O=C(O)[C@H]1C[C@@H](CCO)CC[C@@H]1C(=O)N1CCCC1: 0.0
CO[C@]1(OC(=O)C2CCCCC2)CCC[C@@H]1C(N)=O: 1.2
O=C(O)[C@H]1C[C@]1(CO)C(=O)NC1CCCCCCC1: 20.8
O=C(N[C@H]1CCOC1)O[C@H]1CO[C@@H]2CCCCC[C@@H]21: 28.8
COC(=O)[C@H]1CC[C@H]2CC[C@@H](C=O)C[C@@H]2N1CCO: 31.4
CCO[C@H]1CC[C@@H](NC(=O)[C@@H]2C[C@H](C(=O)OC)C2)C1: 33.3
COC(=O)[C@H](O[C@@H]1CCCN1)[C@H]1CC[C@H]2OCC[C@@H]12: 38.9
CCO[C@H]1C[C@H](C(C)=O)[C@@H]2CNC[C@H]3OCOC[C@]321: 47.5

C12H23BrN4 (±0.3 kcal/mol)

Br[C@H]1NC[C@H](N[C@H]2CCC[C@H]3CNCC[C@@H]32)N1: 0.0
Br[C@H]1NC[C@H](N[C@@H]2CCC[C@H]3CNCC[C@H]32)N1: 1.6
Br[C@H]1NC[C@H](N[C@@H]2CCC[C@H]3CNCC[C@@H]32)N1: 2.2
Br[C@H]1NC[C@H](N[C@H]2CCC[C@@H]3CNCC[C@H]32)N1: 9.1

C13H23NS (±0.2 kcal/mol)

C1CC[C@H]2C[C@@H](SC[C@H]3CN3)CC[C@@H]2C1: 0.0
C1CC[C@H]2C[C@H](SC[C@@H]3CN3)CC[C@@H]2C1: 1.2
C1CC[C@H]2C[C@H](SC[C@H]3CN3)CC[C@H]2C1: 1.8
C1CC[C@H]2C[C@H](SC[C@@H]3CN3)CC[C@H]2C1: 4.8